Conformers of CC(=O)c1nnc(F)c(OC(F)(F)F)n1, calculated (isolated molecules, atoms numbered as in the SMILES, hydrogens last, machine-learned potential, ±0.4 kJ/mol)

conformer: shape | ΔE (kJ/mol)
- 1: C1-C2-C4-N5 0°; C7-C9-O10-C11 180°; C9-O10-C11-F12 62° | 0.00
- 2: C1-C2-C4-N5 -180°; C7-C9-O10-C11 -180°; C9-O10-C11-F12 61° | 7.85
- 3: C1-C2-C4-N5 169°; C7-C9-O10-C11 -179°; C9-O10-C11-F12 61° | 7.92
- 4: C1-C2-C4-N5 -1°; C7-C9-O10-C11 -1°; C9-O10-C11-F12 62° | 19.82